Computed isomers of C7H12ClP (isolated molecules, 298.15 K, machine-learned potential, ±0.008 eV):

| isomer | enthalpy above the lowest of these (eV) |
| --- | --- |
| CP(C)/C(=C/Cl)C1CC1 | 0.000 |
| CP(C)/C(=C\Cl)C1CC1 | 0.063 |